## Conformers (computed, isolated molecules, atoms numbered as in the SMILES, hydrogens last, from a machine-learned potential, ±0.1 kcal/mol)

### COC1(OCC(=O)N[C@H]2C[C@H](C)[C@@H](C(F)(F)F)CN2C=O)CCC1

conformer: shape, ΔE (kcal/mol)
- 1: C1-O2-C3-O4 57°; O2-C3-O4-C5 66°; C3-O4-C5-C6 113°; O4-C5-C6-O7 -173°; C5-C6-N8-C9 -172°, 0.00
- 2: C1-O2-C3-O4 60°; O2-C3-O4-C5 60°; C3-O4-C5-C6 156°; O4-C5-C6-O7 173°; C5-C6-N8-C9 177°, 0.70
- 3: C1-O2-C3-O4 -62°; O2-C3-O4-C5 -61°; C3-O4-C5-C6 151°; O4-C5-C6-O7 175°; C5-C6-N8-C9 179°, 2.10
- 4: C1-O2-C3-O4 63°; O2-C3-O4-C5 65°; C3-O4-C5-C6 108°; O4-C5-C6-O7 -170°; C5-C6-N8-C9 -176°, 2.82
- 5: C1-O2-C3-O4 -59°; O2-C3-O4-C5 -61°; C3-O4-C5-C6 -166°; O4-C5-C6-O7 -180°; C5-C6-N8-C9 170°, 3.58

### COC1(OCC(=O)N[C@H]2C[C@@H](C)[C@@H](C(F)(F)F)CN2C=O)CCC1

- 1: C1-O2-C3-O4 63°; O2-C3-O4-C5 63°; C3-O4-C5-C6 113°; O4-C5-C6-O7 -171°; C5-C6-N8-C9 -175°, 0.00
- 2: C1-O2-C3-O4 -65°; O2-C3-O4-C5 -112°; C3-O4-C5-C6 66°; O4-C5-C6-O7 -175°; C5-C6-N8-C9 -178°; hydrogen bond N8-H···O2 2.05 Å, 2.01
- 3: C1-O2-C3-O4 59°; O2-C3-O4-C5 61°; C3-O4-C5-C6 178°; O4-C5-C6-O7 177°; C5-C6-N8-C9 -179°, 2.73
- 4: C1-O2-C3-O4 -171°; O2-C3-O4-C5 59°; C3-O4-C5-C6 165°; O4-C5-C6-O7 -177°; C5-C6-N8-C9 180°, 4.36
- 5: C1-O2-C3-O4 61°; O2-C3-O4-C5 59°; C3-O4-C5-C6 -150°; O4-C5-C6-O7 179°; C5-C6-N8-C9 168°, 4.42

### CCc1cccc(C(=O)NCOC)c1

- 1: C1-C2-C3-C4 -96°; C6-C7-C8-O9 153°; C7-C8-N10-C11 176°; C8-N10-C11-O12 -103°; N10-C11-O12-C13 71°, 0.00
- 2: C1-C2-C3-C4 88°; C6-C7-C8-O9 -164°; C7-C8-N10-C11 -175°; C8-N10-C11-O12 99°; N10-C11-O12-C13 -70°, 0.07
- 3: C1-C2-C3-C4 -85°; C6-C7-C8-O9 24°; C7-C8-N10-C11 -174°; C8-N10-C11-O12 102°; N10-C11-O12-C13 -70°, 0.12
- 4: C1-C2-C3-C4 93°; C6-C7-C8-O9 -23°; C7-C8-N10-C11 178°; C8-N10-C11-O12 -102°; N10-C11-O12-C13 70°, 0.15
- 5: C1-C2-C3-C4 92°; C6-C7-C8-O9 -159°; C7-C8-N10-C11 176°; C8-N10-C11-O12 -179°; N10-C11-O12-C13 178°, 3.24

### N#C[C@H](CCl)C(=O)O

- 1: C2-C3-C4-Cl5 171°; C2-C3-C6-O7 90°; C3-C6-O8-H12 178°, 0.00
- 2: C2-C3-C4-Cl5 65°; C2-C3-C6-O7 123°; C3-C6-O8-H12 180°, 0.47
- 3: C2-C3-C4-Cl5 -63°; C2-C3-C6-O7 170°; C3-C6-O8-H12 -179°, 0.63
- 4: C2-C3-C4-Cl5 -67°; C2-C3-C6-O7 -2°; C3-C6-O8-H12 -180°, 1.10
- 5: C2-C3-C4-Cl5 64°; C2-C3-C6-O7 33°; C3-C6-O8-H12 -177°, 1.68

### COC(CC#N)(CCC(C)=O)OC

- 1: C1-O2-C3-C4 179°; O2-C3-C4-C5 178°; O2-C3-C7-C8 56°; C3-C7-C8-C9 -157°; C7-C8-C9-C10 -162°, 0.00
- 2: C1-O2-C3-C4 -52°; O2-C3-C4-C5 -60°; O2-C3-C7-C8 -179°; C3-C7-C8-C9 71°; C7-C8-C9-C10 -129°, 0.10
- 3: C1-O2-C3-C4 175°; O2-C3-C4-C5 -177°; O2-C3-C7-C8 145°; C3-C7-C8-C9 -74°; C7-C8-C9-C10 147°, 0.49
- 4: C1-O2-C3-C4 -178°; O2-C3-C4-C5 179°; O2-C3-C7-C8 -57°; C3-C7-C8-C9 167°; C7-C8-C9-C10 92°, 0.53
- 5: C1-O2-C3-C4 177°; O2-C3-C4-C5 42°; O2-C3-C7-C8 175°; C3-C7-C8-C9 174°; C7-C8-C9-C10 -175°, 1.86

### CO[C@H]1CC[C@H](CC[C@]2(N)SCC[C@H]3CCO[C@H]32)C[C@@H]2CCC[C@@H]21

- 1: C1-O2-C3-C4 81°; C5-C6-C7-C8 159°; C6-C7-C8-C9 166°; C7-C8-C9-N10 53°; C8-C9-N10-H38 -67°; C8 on C9 axial; N10 on C9 equatorial; C15 on C14 equatorial; O17 on C18 axial, 0.00
- 2: C1-O2-C3-C4 83°; C5-C6-C7-C8 160°; C6-C7-C8-C9 165°; C7-C8-C9-N10 -66°; C8-C9-N10-H38 -65°; C8 on C9 axial; N10 on C9 equatorial; C15 on C14 equatorial; O17 on C18 axial, 0.92
- 3: C1-O2-C3-C4 80°; C5-C6-C7-C8 -65°; C6-C7-C8-C9 -175°; C7-C8-C9-N10 -48°; C8-C9-N10-H38 62°, 3.11
- 4: C1-O2-C3-C4 80°; C5-C6-C7-C8 167°; C6-C7-C8-C9 -168°; C7-C8-C9-N10 -172°; C8-C9-N10-H38 -166°, 5.16
- 5: C1-O2-C3-C4 81°; C5-C6-C7-C8 165°; C6-C7-C8-C9 -93°; C7-C8-C9-N10 -64°; C8-C9-N10-H38 75°, 5.29